## Calculated heats of reaction (isolated molecules, 298.15 K, machine-learned potential, ±4 kJ/mol)

reaction,type,ΔH (kJ/mol),Gibbs energy of reaction (kJ/mol)
NC(=O)c1ccc2cc(C(N)=O)oc2c1 + C (methane) = Cc1ccc2cc(C(N)=O)oc2c1 + NC=O (formamide),exchange of groups with methane,34.5,20.6
NC(=O)c1ccc2cc(C(N)=O)oc2c1 + ClCl (chlorine) = NC(=O)c1cc2cc(Cl)c(C(N)=O)cc2o1 + Cl (hydrogen chloride),chlorination of the aromatic ring,-107.6,-105.2
NC(=O)c1ccc2cc(C(N)=O)oc2c1 + O[N+](=O)[O-] (nitric acid) = NC(=O)c1cc2ccc(C(N)=O)c([N+](=O)[O-])c2o1 + O (water),nitration of the aromatic ring with nitric acid,-86.4,-80.2
NC(=O)c1ccc2cc(C(N)=O)oc2c1 + O (water) = N (ammonia) + NC(=O)c1ccc2cc(C(=O)O)oc2c1,hydrolysis of the C(=O)-N bond,18.2,19.6
NC(=O)c1ccc2cc(C=O)oc2c1 + C (methane) = Cc1ccc2cc(C=O)oc2c1 + NC=O (formamide),exchange of groups with methane,32.1,18.9
NC(=O)c1ccc2cc(C=O)oc2c1 + NO (hydroxylamine) = NC(=O)c1ccc2cc(C=NO)oc2c1 + O (water),oxime formation,-61.0,-53.4
NC(=O)c1ccc2cc(C=O)oc2c1 + [H][H] (hydrogen) = NC(=O)c1ccc2cc(CO)oc2c1,hydrogenation of the C=O bond,-71.1,-36.3
NC(=O)c1ccc2cc(C=O)oc2c1 + C (methane) = C=O (formaldehyde) + Cc1cc2ccc(C(N)=O)cc2o1,exchange of groups with methane,31.8,25.8
NC(=O)c1ccc2cc(CO)oc2c1 + O[N+](=O)[O-] (nitric acid) = NC(=O)c1ccc2cc(CO)oc2c1[N+](=O)[O-] + O (water),nitration of the aromatic ring with nitric acid,-88.4,-82.4
NC(=O)c1ccc2cc(CO)oc2c1 + O[N+](=O)[O-] (nitric acid) = NC(=O)c1cc([N+](=O)[O-])c2cc(CO)oc2c1 + O (water),nitration of the aromatic ring with nitric acid,-125.0,-119.2
NC(=O)c1ccc2cc(CO)oc2c1 = NC(=O)c1ccc2cc(C=O)oc2c1 + [H][H] (hydrogen),loss of hydrogen from the alcohol,71.1,36.3
NC(=O)c1ccc2cc(CO)oc2c1 + C (methane) = CO (methanol) + Cc1cc2ccc(C(N)=O)cc2o1,exchange of groups with methane,12.4,4.5
NC(=O)c1ccc2cc(Cl)oc2c1 + O[N+](=O)[O-] (nitric acid) = NC(=O)c1cc2oc(Cl)cc2cc1[N+](=O)[O-] + O (water),nitration of the aromatic ring with nitric acid,-100.3,-94.3
NC(=O)c1ccc2cc(Cl)oc2c1 + O[N+](=O)[O-] (nitric acid) = NC(=O)c1cc([N+](=O)[O-])c2cc(Cl)oc2c1 + O (water),nitration of the aromatic ring with nitric acid,-123.8,-117.8
NC(=O)c1ccc2cc(Cl)oc2c1 + O (water) = N (ammonia) + O=C(O)c1ccc2cc(Cl)oc2c1,hydrolysis of the C(=O)-N bond,-1.4,-1.0
NC(=O)c1ccc2cc(Cl)oc2c1 + ClCl (chlorine) = NC(=O)c1cc2oc(Cl)cc2cc1Cl + Cl (hydrogen chloride),chlorination of the aromatic ring,-108.1,-105.9
NC(=O)c1ccc2cc(F)oc2c1 + ClCl (chlorine) = NC(=O)c1cc2oc(F)cc2cc1Cl + Cl (hydrogen chloride),chlorination of the aromatic ring,-108.2,-105.9
NC(=O)c1ccc2cc(F)oc2c1 + O (water) = N (ammonia) + O=C(O)c1ccc2cc(F)oc2c1,hydrolysis of the C(=O)-N bond,-1.4,-1.0
NC(=O)c1ccc2cc(F)oc2c1 + O[N+](=O)[O-] (nitric acid) = NC(=O)c1cc([N+](=O)[O-])c2cc(F)oc2c1 + O (water),nitration of the aromatic ring with nitric acid,-124.2,-118.2
NC(=O)c1ccc2cc(F)oc2c1 + O[N+](=O)[O-] (nitric acid) = NC(=O)c1cc2oc(F)cc2cc1[N+](=O)[O-] + O (water),nitration of the aromatic ring with nitric acid,-99.8,-93.7
NC(=O)c1ccc2cc([N+](=O)[O-])oc2c1 + O[N+](=O)[O-] (nitric acid) = NC(=O)c1cc2oc([N+](=O)[O-])cc2cc1[N+](=O)[O-] + O (water),nitration of the aromatic ring with nitric acid,-96.0,-89.7
NC(=O)c1ccc2cc([N+](=O)[O-])oc2c1 + O (water) = N (ammonia) + O=C(O)c1ccc2cc([N+](=O)[O-])oc2c1,hydrolysis of the C(=O)-N bond,-0.5,0.1
NC(=O)c1ccc2cc([N+](=O)[O-])oc2c1 + C (methane) = Cc1ccc2cc([N+](=O)[O-])oc2c1 + NC=O (formamide),exchange of groups with methane,29.8,16.4
NC(=O)c1ccc2cc([N+](=O)[O-])oc2c1 + ClCl (chlorine) = NC(=O)c1cc2oc([N+](=O)[O-])cc2cc1Cl + Cl (hydrogen chloride),chlorination of the aromatic ring,-105.5,-103.0